## Bond strengths of CC(O)=NO, computed (gas phase, 298.15 K, ±0.4 kcal/mol)

bond	radicals formed	bond dissociation enthalpy (kcal/mol)
N-O	CC(=[N])O + hydroxyl radical, [OH]	67.1
O-H	CC([O])=NO + hydrogen atom, [H]	83.7
O-H	CC(O)=N[O] + hydrogen atom, [H]	90.6
C-H	[CH2]C(O)=NO + hydrogen atom, [H]	92.8
C-C	methyl radical, [CH3] + O[C]=NO	109.0
C-O	C[C]=NO + hydroxyl radical, [OH]	112.7